**Reaction thermochemistry (computed, gas phase, 298.15 K, machine-learned potential, ±0.02 eV)**

reaction	type	reaction enthalpy (eV)	Gibbs energy of reaction (eV)
CC(N)(O)C#N + water, O → CC(N)(O)C(N)=O	addition of water to the C≡N bond	-1.128	-0.616